Calculated enthalpies of isomers (gas phase, 298.15 K, from a machine-learned potential, ±0.3 kcal/mol):

C14H24N3OP:

isomer,enthalpy above the lowest of these (kcal/mol)
CP(C)[C@]12CCC[C@H]1CCN(CCc1ncon1)C2,0.0
CP(C)[C@]12CCC[C@@H]1CCN(CCc1ncon1)C2,4.0

C12H15BO2:

isomer,enthalpy above the lowest of these (kcal/mol)
Cc1ccc([C@H]2C[C@H]2/C=C/B(O)O)cc1,0.0
Cc1ccc([C@H]2C[C@@H]2/C=C/B(O)O)cc1,0.4
Cc1ccc([C@H]2C[C@@H]2/C=C\B(O)O)cc1,0.4
Cc1ccc([C@H]2C[C@H]2/C=C\B(O)O)cc1,1.4